Reaction enthalpies from bond strengths, computed (gas phase, 298.15 K, bond dissociation enthalpies in kJ/mol, ±2 kJ/mol):

Clc1ccc(-c2ccccc2)s1 + OO (hydrogen peroxide) → Oc1ccccc1 (phenol) + Oc1ccc(Cl)s1
Broken: C-C in Clc1ccc(-c2ccccc2)s1 515, O-O in OO (hydrogen peroxide) 210
Formed: C-O in Oc1ccccc1 (phenol) 466, C-O in Oc1ccc(Cl)s1 462
ΔH = 725 - 928 = -203 kJ/mol